## Deprotonation enthalpies of O=C(Cc1ccc(C(F)(F)F)cc1)OP(=O)(O)O (calculated, gas phase, 298.15 K, ±0.03 eV)

ion formed	atom	deprotonation enthalpy (eV)
O=C(Cc1ccc(C(F)(F)F)cc1)OP(=O)([O-])O	O	13.591
O=C([CH-]c1ccc(C(F)(F)F)cc1)OP(=O)(O)O	C	13.817